# Conformers of NS(=O)(=O)[C@@]1(NC(=O)c2ccncc2)CO[C@H]2OCN[C@H]2C1 (calculated, gas phase, atoms numbered as in the SMILES, hydrogens last, ±0.004 eV)

conformer: shape, relative energy (eV)
- 1: H23-N1-S2-O3 163°; N1-S2-C5-N6 -83°; S2-C5-N6-C7 64°; C5-N6-C7-O8 6°; N6-C7-C9-C10 -23°; hydrogen bond N1-H···O8 1.97 Å, 0.000
- 2: H23-N1-S2-O3 -26°; N1-S2-C5-N6 -95°; S2-C5-N6-C7 57°; C5-N6-C7-O8 16°; N6-C7-C9-C10 36°; hydrogen bond N1-H···O8 2.19 Å; hydrogen bond N20-H···O3 1.95 Å, 0.005
- 3: H23-N1-S2-O3 -177°; N1-S2-C5-N6 73°; S2-C5-N6-C7 -173°; C5-N6-C7-O8 7°; N6-C7-C9-C10 -15°; hydrogen bond N6-H···O3 2.13 Å, 0.055
- 4: H23-N1-S2-O3 4°; N1-S2-C5-N6 -63°; S2-C5-N6-C7 84°; C5-N6-C7-O8 21°; N6-C7-C9-C10 34°, 0.063
- 5: H23-N1-S2-O3 175°; N1-S2-C5-N6 -177°; S2-C5-N6-C7 82°; C5-N6-C7-O8 15°; N6-C7-C9-C10 -25°, 0.099